# Isomers (calculated, gas phase, 298.15 K)

## C18H20N2OS (±4 kJ/mol)

isomer: relative enthalpy (kJ/mol)
O=C(Nc1ccccc1)Nc1cscc1C[C@H]1CC[C@H]2C[C@H]21: 0
Cc1c(N)cc(Oc2cccc3nscc23)cc1C(C)(C)C: 15
O=C(CN[C@H]1CCc2ccc3cnccc3c2C1)[C@H]1C[C@@H]1S: 54
C[C@H]1C[C@H](/N=N/c2cccc(Oc3ccccc3)c2)CCS1: 117

## C7H9ClN2 (±1.9 kJ/mol)

N[C@H](CCl)c1ccncc1: 0
C=C[C@H](CCl)N/C=C\C#N: 117
C=C[C@H](CC#N)N/C=C\Cl: 138
C=C[C@H](C#N)N/C=C/CCl: 151
CC#CC[C@](N)(C#N)CCl: 166
CC#C[C@](N)(C#N)CCCl: 185

## C11H12O (±2 kJ/mol)

C/C(C=O)=C\Cc1ccccc1: 0
C=C/C=C(\O)Cc1ccccc1: 31
C=CC/C(O)=C/c1ccccc1: 38
C=C=CCc1ccc(OC)cc1: 149
COC=C=CCc1ccccc1: 159

## C7H11NO2 (±0.8 kJ/mol)

C=CC/C(C[C@H]1CO1)=N/O: 0
C=CC/C(C[C@H]1CO1)=N\O: 1

## C7H10F2NO2P (±1 kJ/mol)

CP(C)[C@H]1C(=O)NC(=O)[C@@H]1C(F)F: 0
CP(C)[C@H]1C(=O)NC(=O)[C@H]1C(F)F: 19

## C5H8O2 (±0.7 kJ/mol)

CC(=O)C/C=C\O: 0
CC(=O)C/C=C/O: 15

## C6H13NOS (±1.7 kJ/mol)

CN(/C=C/S)CCCO: 0
C/C(=C\[S@](C)=O)N(C)C: 49
CN(C)/C=C/C[S@](C)=O: 49
CN(C)C/C=C/[S@](C)=O: 76

## C9H18N2O3S2 (±3 kJ/mol)

CS(=O)(=O)[C@H]1SC[C@]2(CCO)CCN[C@]12N: 0
CS[C@H]1CCC[C@@H]1S(=O)(=O)N[C@@H]1COCN1: 41